Computed positions (Å), relaxed molecules. Atoms in no particular order

19
C6H10ClNO
H -1.357 -0.441 -0.394
H -2.749 2.360 -2.015
C 0.882 -1.251 1.257
H 0.215 -1.848 0.647
H 0.906 -2.444 3.035
H 2.266 -1.310 2.890
H 1.708 0.654 1.630
O 0.521 2.006 -0.142
H -1.809 0.362 -2.699
H -0.002 -0.711 -1.481
H -1.654 2.590 -0.838
C 0.332 0.807 -0.039
C -0.589 0.065 -0.981
C 1.035 0.057 1.027
C -1.246 0.979 -1.998
H -0.469 1.499 -2.565
C 1.598 -1.968 2.344
Cl 2.595 -3.287 1.653
N -2.180 1.881 -1.331

Bonds of each atom but hydrogen, with their lengths:
C3: H4 1.083, C14 1.337, C17 1.486
O8: C12 1.218
C12: O8 1.218, C13 1.512, C14 1.481
C13: H1 1.091, H10 1.094, C12 1.512, C15 1.517
C14: C3 1.337, H7 1.083, C12 1.481
C15: H9 1.090, C13 1.517, H16 1.093, N19 1.460
C17: C3 1.486, H5 1.088, H6 1.085, Cl18 1.792
Cl18: C17 1.792
N19: H2 1.010, H11 1.011, C15 1.460

Double bonds: C3=C14, O8=C12

C14=C3 E: C12 and C17 on opposite sides

SMILES: NCCC(=O)/C=C/CCl

Atoms in the order of the SMILES: N19, C15, C13, C12, O8, C14, C3, C17, Cl18

---

12
C5H4N2O
H 1.388 0.237 -1.433
C -1.197 -1.846 -0.364
N 1.045 1.791 0.491
C 0.581 -0.106 -0.800
N 0.672 3.325 2.435
C -0.077 -1.238 -1.118
H 0.227 -1.774 -2.008
H -1.595 -2.774 -0.804
C 0.801 2.580 1.554
C 0.310 0.740 0.350
H -0.481 0.470 1.040
O -1.675 -1.403 0.656

Bonds of each atom but hydrogen, with their lengths:
C2: C6 1.481, H8 1.101, O12 1.210
N3: C9 1.346, C10 1.290
C4: H1 1.081, C6 1.347, C10 1.453
N5: C9 1.161
C6: C2 1.481, C4 1.347, H7 1.083
C9: N3 1.346, N5 1.161
C10: N3 1.290, C4 1.453, H11 1.084
O12: C2 1.210

Double bonds: C2=O12, N3=C10, C4=C6
Triple bond: N5#C9

N3=C10 E: C9 and C4 on opposite sides
C4=C6 Z: C10 and C2 on the same side

SMILES: N#C/N=C/C=C\C=O

Atoms in the order of the SMILES: N5, C9, N3, C10, C4, C6, C2, O12

---

17
C4H7BO5
H -1.261 0.104 1.455
B -0.961 1.147 -1.946
H 0.672 0.156 2.545
C 1.168 -0.117 1.611
O 0.759 -2.157 0.445
C -0.833 0.411 0.506
H -2.626 0.679 -0.437
O -1.832 1.468 -2.944
H 0.886 0.951 -1.424
O 0.378 1.201 -2.200
C -1.554 0.731 -0.570
H 0.866 -3.115 0.522
O 0.538 0.475 0.504
H 2.185 0.266 1.648
O 1.730 -2.270 2.468
C 1.254 -1.629 1.569
H -1.367 1.703 -3.750

Bonds of each atom but hydrogen, with their lengths:
B2: O8 1.363, O10 1.364, C11 1.555
C4: H3 1.092, O13 1.405, H14 1.087, C16 1.515
O5: H12 0.967, C16 1.337
C6: H1 1.085, C11 1.334, O13 1.372
O8: B2 1.363, H17 0.960
O10: B2 1.364, H9 0.961
C11: B2 1.555, C6 1.334, H7 1.081
O13: C4 1.405, C6 1.372
O15: C16 1.202
C16: C4 1.515, O5 1.337, O15 1.202

Double bonds: C6=C11, O15=C16

C6=C11 Z: O13 and B2 on the same side

SMILES: O=C(O)CO/C=C\B(O)O

Atoms in the order of the SMILES: O15, C16, O5, C4, O13, C6, C11, B2, O10, O8